**Heats of reaction (calculated, gas phase, 298.15 K, machine-learned potential, ±0.8 kcal/mol)**

| reaction | type | ΔH (kcal/mol) |
| --- | --- | --- |
| Nc1cccc(CCF)c1 + C (methane) = CCc1cccc(N)c1 + CF (fluoromethane) | exchange of groups with methane | 6.3 |
| Nc1cccc(CCF)c1 + ClCl (chlorine) = Nc1cccc(C(Cl)CF)c1 + Cl (hydrogen chloride) | chlorination of a saturated carbon | -28.2 |
| Nc1cccc(CCc2ccccc2)c1 + O[N+](=O)[O-] (nitric acid) = Nc1cc(CCc2ccccc2)cc([N+](=O)[O-])c1 + O (water) | nitration of the aromatic ring with nitric acid | -31.8 |
| Nc1cccc(CCc2ccccc2)c1 + C (methane) = CCc1cccc(N)c1 + Cc1ccccc1 (toluene) | exchange of groups with methane | 4.3 |
| Nc1cccc(C[N+](=O)[O-])c1 + O[N+](=O)[O-] (nitric acid) = Nc1cc(C[N+](=O)[O-])cc([N+](=O)[O-])c1 + O (water) | nitration of the aromatic ring with nitric acid | -29.7 |
| Nc1cccc(C[N+](=O)[O-])c1 + O[N+](=O)[O-] (nitric acid) = Nc1ccc([N+](=O)[O-])c(C[N+](=O)[O-])c1 + O (water) | nitration of the aromatic ring with nitric acid | -28.6 |
| O=C(O)CCc1cccc(-c2ccccc2)c1 + ClCl (chlorine) = O=C(O)C(Cl)Cc1cccc(-c2ccccc2)c1 + Cl (hydrogen chloride) | chlorination of a saturated carbon | -25.9 |
| O=C(O)CCc1cccc(-c2ccccc2)c1 + CN (methylamine) = CNC(=O)CCc1cccc(-c2ccccc2)c1 + O (water) | condensation of the acid with methylamine | -7.6 |